Computed reaction energies (gas phase, 298.15 K, machine-learned potential, ±3 kJ/mol):

| reaction | heat of reaction (kJ/mol) | Gibbs energy of reaction (kJ/mol) |
| --- | --- | --- |
| N#CCC=CC(=O)CO + CO (methanol) → COC(O)(C=CCC#N)CO | -34.3 | 21.7 |
| CN(C)C1COCO1 + ClCl (chlorine) → CN(C)C1(Cl)COCO1 + Cl (hydrogen chloride) | -144.7 | -143.1 |
| PCC1CO1 + O (water) → OCC(O)CP | -90.6 | -45.5 |
| CC(=O)CC(Br)C#N + CO (methanol) → COC(C)(O)CC(Br)C#N | -36.4 | 21.7 |
| CN(CC(N)=O)N=O + O (water) → CN(CC(=O)O)N=O + N (ammonia) | 14.8 | 13.7 |
| C#CCOC(C)=N + ClCl (chlorine) → C#CCOC(=N)CCl + Cl (hydrogen chloride) | -107.8 | -104.7 |
| O=CCNC(=O)NCF + C#N (hydrogen cyanide) → N#CC(O)CNC(=O)NCF | -63.8 | -13.1 |
| C#Cc1ccc(CO)o1 + ClCl (chlorine) → C#Cc1cc(Cl)c(CO)o1 + Cl (hydrogen chloride) | -108.5 | -106.8 |